## Reaction enthalpies from bond strengths, computed (gas phase, 298.15 K, bond dissociation enthalpies in kJ/mol, machine-learned potential, ±2 kJ/mol)

O=CC1C=CC=CC=C1 + bromine (BrBr) -> BrC1C=CC=CC=C1 + O=CBr; broken C-C in O=CC1C=CC=CC=C1 238.1, Br-Br in bromine (BrBr) 192.5; formed C-Br in BrC1C=CC=CC=C1 188.1, C-Br in O=CBr 283.1; ΔH 430.6 - 471.2 = -40.6 kJ/mol